## Conformers, calculated (isolated molecules, atoms numbered as in the SMILES, hydrogens last, ±0.1 kcal/mol)

### Nc1cc(F)c(NO)c(OCCC(=O)c2ccccc2)c1O

conformer	shape	relative energy (kcal/mol)
1	H23-N1-C2-C3 33°; C4-C6-N7-O8 122°; C6-N7-O8-H27 121°; C6-C9-O10-C11 105°; C9-O10-C11-C12 168°; hydrogen bond O22-H···O14 1.85 Å	0.00
2	H23-N1-C2-C3 -161°; C4-C6-N7-O8 118°; C6-N7-O8-H27 108°; C6-C9-O10-C11 -96°; C9-O10-C11-C12 61°; hydrogen bond O8-H···O14 2.02 Å	0.32
3	H23-N1-C2-C3 -163°; C4-C6-N7-O8 -63°; C6-N7-O8-H27 106°; C6-C9-O10-C11 99°; C9-O10-C11-C12 168°; hydrogen bond O22-H···O14 1.86 Å	0.40
4	H23-N1-C2-C3 -160°; C4-C6-N7-O8 -76°; C6-N7-O8-H27 117°; C6-C9-O10-C11 -118°; C9-O10-C11-C12 43°; hydrogen bond O22-H···O14 1.87 Å	0.60
5	H23-N1-C2-C3 163°; C4-C6-N7-O8 107°; C6-N7-O8-H27 102°; C6-C9-O10-C11 -69°; C9-O10-C11-C12 -56°; hydrogen bond O22-H···O14 2.30 Å	2.15

### CC(=O)Oc1cc(Cc2ccccc2)[nH]n1

conformer	shape	relative energy (kcal/mol)
1	C1-C2-O4-C5 180°; C2-O4-C5-C6 0°; C6-C7-C8-C9 -165°; C7-C8-C9-C10 -98°	0.00
2	C1-C2-O4-C5 179°; C2-O4-C5-C6 22°; C6-C7-C8-C9 -159°; C7-C8-C9-C10 -93°	0.02
3	C1-C2-O4-C5 -180°; C2-O4-C5-C6 -25°; C6-C7-C8-C9 -168°; C7-C8-C9-C10 79°	0.04
4	C1-C2-O4-C5 -178°; C2-O4-C5-C6 -31°; C6-C7-C8-C9 148°; C7-C8-C9-C10 -71°	0.08
5	C1-C2-O4-C5 179°; C2-O4-C5-C6 42°; C6-C7-C8-C9 -134°; C7-C8-C9-C10 -124°	0.27

### CC(=O)Nc1cccc(CN)n1

conformer	shape	relative energy (kcal/mol)
1	C1-C2-N4-C5 -178°; C2-N4-C5-C6 0°; C8-C9-C10-N11 -18°; C9-C10-N11-H22 170°	0.00
2	C1-C2-N4-C5 178°; C2-N4-C5-C6 1°; C8-C9-C10-N11 -180°; C9-C10-N11-H22 58°	0.33
3	C1-C2-N4-C5 -178°; C2-N4-C5-C6 0°; C8-C9-C10-N11 -92°; C9-C10-N11-H22 64°	2.07
4	C1-C2-N4-C5 1°; C2-N4-C5-C6 -175°; C8-C9-C10-N11 128°; C9-C10-N11-H22 -62°	3.31
5	C1-C2-N4-C5 0°; C2-N4-C5-C6 -180°; C8-C9-C10-N11 -176°; C9-C10-N11-H22 -56°	4.12